## Electron affinities of radicals (computed, isolated molecules, 298.15 K, machine-learned potential, ±2 kJ/mol)

radical                       anion                          electron affinity (kJ/mol)
COC([CH]C(=O)O)(Cc1ccncc1)OC  COC([CH-]C(=O)O)(Cc1ccncc1)OC  247.8
COC(CC([O])=O)(Cc1ccncc1)OC   COC(CC(=O)[O-])(Cc1ccncc1)OC   372.8
COC([CH]C(=O)O)(OC)C(C)C      COC([CH-]C(=O)O)(OC)C(C)C      223.8
COC(CC([O])=O)(OC)C(C)C       COC(CC(=O)[O-])(OC)C(C)C       343.2
COC([CH]C(C)=O)OC             COC([CH-]C(C)=O)OC             208.3
[CH2]C(=O)CC(OC)OC            [CH2-]C(=O)CC(OC)OC            197.7